Calculated proton affinities (gas phase, 298.15 K, machine-learned potential, ±0.02 eV):

COC(=O)CC=CC(=O)CC(C)=O:

| ion formed | atom | proton affinity (eV) |
| --- | --- | --- |
| COC(=[OH+])CC=CC(=O)CC(C)=O | O | 9.477 |
| COC(=O)CC=CC(=[OH+])CC(C)=O | O | 9.379 |
| COC(=O)CC=CC(=O)CC(C)=[OH+] | O | 9.216 |

COC(=O)CC=CC(=O)CC(F)(F)F:

| ion formed | atom | proton affinity (eV) |
| --- | --- | --- |
| COC(=[OH+])CC=CC(=O)CC(F)(F)F | O | 9.152 |

COC(=O)CC=CC(=O)CC(N)=O:

| ion formed | atom | proton affinity (eV) |
| --- | --- | --- |
| COC(=O)CC=CC(=O)CC(N)=[OH+] | O | 9.523 |
| COC(=[OH+])CC=CC(=O)CC(N)=O | O | 9.356 |

COC(=O)CC=CC(=O)CC1CC1:

| ion formed | atom | proton affinity (eV) |
| --- | --- | --- |
| COC(=O)CC=CC(=[OH+])CC1CC1 | O | 9.487 |

COC(=O)CC=CC(=O)CCO:

| ion formed | atom | proton affinity (eV) |
| --- | --- | --- |
| COC(=O)CC=CC(=[OH+])CCO | O | 9.412 |
| C[OH+]C(=O)CC=CC(=O)CCO | O | 8.206 |

COC(=O)CC=CC(=O)CF:

| ion formed | atom | proton affinity (eV) |
| --- | --- | --- |
| COC(=[OH+])CC=CC(=O)CF | O | 9.199 |

COC(=O)CC=CC(=O)CN(C)C:

| ion formed | atom | proton affinity (eV) |
| --- | --- | --- |
| COC(=O)CC=CC(=O)C[NH+](C)C | N | 10.163 |

COC(=O)CC=CC(=O)CNC(C)=O:

| ion formed | atom | proton affinity (eV) |
| --- | --- | --- |
| COC(=[OH+])CC=CC(=O)CNC(C)=O | O | 9.589 |
| COC(=O)CC=CC(=O)CNC(C)=[OH+] | O | 9.519 |

COC(=O)CC=CC(=O)COC(C)=O:

| ion formed | atom | proton affinity (eV) |
| --- | --- | --- |
| COC(=[OH+])CC=CC(=O)COC(C)=O | O | 9.446 |
| COC(=O)CC=CC(=[OH+])COC(C)=O | O | 9.364 |

COC(=O)CC=CC(=O)CS:

| ion formed | atom | proton affinity (eV) |
| --- | --- | --- |
| COC(=[OH+])CC=CC(=O)CS | O | 9.375 |
| COC(=O)CC=CC(=[OH+])CS | O | 8.994 |

COC(=O)CC=CC(=O)CS(C)(=O)=O:

| ion formed | atom | proton affinity (eV) |
| --- | --- | --- |
| COC(=[OH+])CC=CC(=O)CS(C)(=O)=O | O | 9.259 |
| COC(=O)CC=CC(=[OH+])CS(C)(=O)=O | O | 8.862 |
| C[OH+]C(=O)CC=CC(=O)CS(C)(=O)=O | O | 8.513 |

COC(=O)CC=CC(=O)CSC:

| ion formed | atom | proton affinity (eV) |
| --- | --- | --- |
| COC(=O)CC=CC(=[OH+])CSC | O | 9.492 |
| COC(=O)CC=CC(=O)C[SH+]C | S | 8.906 |